Bonds broken and formed, computed (gas phase, 298.15 K, bond dissociation enthalpies in kcal/mol, ±0.5 kcal/mol):

CC(CBr)S(C)(=O)=O + chlorine, ClCl -> CS(=O)(=O)C(CCl)CBr + hydrogen chloride, Cl: ΔH -26.1 kcal/mol
  broken: C-H in CC(CBr)S(C)(=O)=O 101.2, Cl-Cl in chlorine, ClCl 57.8
  formed: C-Cl in CS(=O)(=O)C(CCl)CBr 82.1, H-Cl in hydrogen chloride, Cl 103.0